Calculated reaction enthalpies from bond strengths (gas phase, 298.15 K, bond dissociation enthalpies in kcal/mol, ±0.5 kcal/mol):

C#CCC(O)C=Cc1cccs1 + N -> NC=Cc1cccs1 + C#CCCO: ΔH 7.0 kcal/mol
  broken: C-C in C#CCC(O)C=Cc1cccs1 99.2, N-H in N 107.2
  formed: C-N in NC=Cc1cccs1 103.6, C-H in C#CCCO 95.8

C=C(C)C(O)C=CCN + CCl -> C + C=C(C)C(O)(Cl)C=CCN: ΔH -8.7 kcal/mol
  broken: H-C in C=C(C)C(O)C=CCN 68.0, C-Cl in CCl 83.6
  formed: H-C in C 104.7, C-Cl in C=C(C)C(O)(Cl)C=CCN 55.6

C=CC(O)B(O)O + O -> OO + C=CCB(O)O: ΔH 62.2 kcal/mol
  broken: O-C in C=CC(O)B(O)O 77.3, O-H in O 118.6
  formed: O-O in OO 50.1, C-H in C=CCB(O)O 83.6